# Conformers, calculated (gas phase, atoms numbered as in the SMILES, hydrogens last, ±0.4 kJ/mol)

## CC(=O)c1ccc(CN)cn1

| conformer | shape | ΔE (kJ/mol) |
| --- | --- | --- |
| 1 | C1-C2-C4-C5 180°; C6-C7-C8-N9 132°; C7-C8-N9-H19 -66° | 0.0 |
| 2 | C1-C2-C4-C5 -180°; C6-C7-C8-N9 -81°; C7-C8-N9-H19 59° | 0.1 |
| 3 | C1-C2-C4-C5 1°; C6-C7-C8-N9 -44°; C7-C8-N9-H19 174° | 21.6 |
| 4 | C1-C2-C4-C5 -5°; C6-C7-C8-N9 -85°; C7-C8-N9-H19 -58° | 24.3 |
| 5 | C1-C2-C4-C5 3°; C6-C7-C8-N9 -135°; C7-C8-N9-H19 -173° | 24.6 |

## COc1ccc(C[SiH2][C@H]2CO2)cc1

| conformer | shape | ΔE (kJ/mol) |
| --- | --- | --- |
| 1 | C1-O2-C3-C4 -179°; C5-C6-C7-Si8 -88°; C6-C7-Si8-C9 -56°; C7-Si8-C9-C10 -129° | 0.0 |
| 2 | C1-O2-C3-C4 1°; C5-C6-C7-Si8 -92°; C6-C7-Si8-C9 -55°; C7-Si8-C9-C10 -128° | 0.0 |
| 3 | C1-O2-C3-C4 1°; C5-C6-C7-Si8 -110°; C6-C7-Si8-C9 61°; C7-Si8-C9-C10 -46° | 2.0 |
| 4 | C1-O2-C3-C4 -1°; C5-C6-C7-Si8 -83°; C6-C7-Si8-C9 -56°; C7-Si8-C9-C10 92° | 3.0 |

## O=[N+]([O-])c1ccc([C@H]2C[C@H]2/C=C/B(O)O)cc1

| conformer | shape | ΔE (kJ/mol) |
| --- | --- | --- |
| 1 | O1-N2-C4-C5 1°; C6-C7-C8-C9 38°; C9-C10-C11-C12 -149°; C11-C12-B13-O14 -2°; C12-B13-O14-H26 180° | 0.0 |
| 2 | O1-N2-C4-C5 0°; C6-C7-C8-C9 37°; C9-C10-C11-C12 -150°; C11-C12-B13-O14 1°; C12-B13-O14-H26 1° | 1.6 |
| 3 | O1-N2-C4-C5 1°; C6-C7-C8-C9 38°; C9-C10-C11-C12 -149°; C11-C12-B13-O14 -1°; C12-B13-O14-H26 179° | 9.8 |